Enthalpies of isomers (computed, isolated molecules, 298.15 K, from a machine-learned potential, ±0.3 kcal/mol):

C15H16N2:

isomer	enthalpy above the lowest of these (kcal/mol)
CN(C)/C=C\c1cccc(-c2ccncc2)c1	4.0
CN(C)/C=C/c1cccc(-c2ccncc2)c1	0.0

C15H17N3S:

isomer	enthalpy above the lowest of these (kcal/mol)
CSc1cccc(/C=C\N2CCc3[nH]ncc3C2)c1	1.7
CSc1cccc(/C=C/N2CCc3[nH]ncc3C2)c1	0.0

C8H12O3:

isomer	enthalpy above the lowest of these (kcal/mol)
C#CCC[C@](O)(OC)[C@@H]1CO1	75.5
C=C[C@H](CO)OC/C=C/C=O	48.7
O=C(O)C/C=C(\CO)C1CC1	24.2
CC(=O)CCC(=O)/C=C/CO	17.5
O=C(O)CC/C(O)=C/C1CC1	16.4
C=CCCC(=O)CCC(=O)O	0.0